Bond dissociation enthalpies of C#CC12CCOCC(NC(C)=O)CC1CCSCC2, calculated (gas phase, 298.15 K, ±3 kJ/mol):

bond: radicals formed | bond dissociation enthalpy (kJ/mol)
C-C: C#CC12CCOCC(N[C]=O)CC1CCSCC2 + methyl radical, [CH3] | 381
C-H: C#CC12CCOCC(NC(C)=O)CC1C[CH]SCC2 + hydrogen atom, [H] | 384
C-H: C#CC12CCOCC(NC(C)=O)C[C]1CCSCC2 + hydrogen atom, [H] | 389
C-H: C#CC12C[CH]SCCC1CC(NC(C)=O)COCC2 + hydrogen atom, [H] | 393
C-H: C#CC12CCOC[C](NC(C)=O)CC1CCSCC2 + hydrogen atom, [H] | 395
C-N: C#CC12CCOC[CH]CC1CCSCC2 + CC([NH])=O | 399
C-H: C#CC12C[CH]OCC(NC(C)=O)CC1CCSCC2 + hydrogen atom, [H] | 401
C-H: C#CC12CCO[CH]C(NC(C)=O)CC1CCSCC2 + hydrogen atom, [H] | 408
C-H: C#CC12[CH]COCC(NC(C)=O)CC1CCSCC2 + hydrogen atom, [H] | 409
C-H: C#CC12CCOCC(NC(C)=O)CC1[CH]CSCC2 + hydrogen atom, [H] | 410
C-H: C#CC12CCOCC(NC(C)=O)[CH]C1CCSCC2 + hydrogen atom, [H] | 412
C-N: C#CC12CCOCC([NH])CC1CCSCC2 + acetyl radical, C[C]=O | 417
C-H: C#CC12[CH]CSCCC1CC(NC(C)=O)COCC2 + hydrogen atom, [H] | 418
C-H: C#CC12CCOCC(NC([CH2])=O)CC1CCSCC2 + hydrogen atom, [H] | 428
N-H: C#CC12CCOCC([N]C(C)=O)CC1CCSCC2 + hydrogen atom, [H] | 453
C-C: [C]#C + CC(=O)NC1COCC[C]2CCSCCC2C1 | 481
C-H: [C]#CC12CCOCC(NC(C)=O)CC1CCSCC2 + hydrogen atom, [H] | 569